Computed effects of one substituent (gas phase, 298.15 K, machine-learned potential, ±2 kJ/mol):

**Bond dissociation enthalpy**

substituent: molecule; product; bond dissociation enthalpy (kJ/mol)
tert-butyl: CC(CS)CC(C)(C)C; [CH2]C(CS)CC(C)(C)C + [H]; 423.0
carbamoyl: CC(CS)CC(N)=O; [CH2]C(CS)CC(N)=O + [H]; 424.6
methyl: CCC(C)CS; [CH2]C(CC)CS + [H]; 425.5
H: CC(C)CS; [CH2]C(C)CS + [H]; 426.5
ethynyl: C#CCC(C)CS; C#CCC([CH2])CS + [H]; 426.9
acetoxy: CC(=O)OCC(C)CS; [CH2]C(CS)COC(C)=O + [H]; 427.1
acetyl: CC(=O)CC(C)CS; [CH2]C(CS)CC(C)=O + [H]; 427.4
methoxycarbonyl: COC(=O)CC(C)CS; [CH2]C(CS)CC(=O)OC + [H]; 427.8
trifluoromethyl: CC(CS)CC(F)(F)F; [CH2]C(CS)CC(F)(F)F + [H]; 427.9
carboxy: CC(CS)CC(=O)O; [CH2]C(CS)CC(=O)O + [H]; 427.9
cyano: CC(CS)CC#N; [CH2]C(CS)CC#N + [H]; 428.0
methylthio: CSCC(C)CS; [CH2]C(CS)CSC + [H]; 429.0

dimethylamino: C#CCC(=O)N(C)CN(C)C; C#CCC(=O)[N]CN(C)C + [CH3]; 370.8
hydroxymethyl: C#CCC(=O)N(C)CCO; C#CCC(=O)[N]CCO + [CH3]; 373.3
phenyl: C#CCC(=O)N(C)Cc1ccccc1; C#CCC(=O)[N]Cc1ccccc1 + [CH3]; 375.9
vinyl: C#CCC(=O)N(C)CC=C; C#CCC(=O)[N]CC=C + [CH3]; 377.2
hydroxy: C#CCC(=O)N(C)CO; C#CCC(=O)[N]CO + [CH3]; 378.8
ethynyl: C#CCC(=O)N(C)CC#C; C#CC[N]C(=O)CC#C + [CH3]; 379.2
methoxy: C#CCC(=O)N(C)COC; C#CCC(=O)[N]COC + [CH3]; 379.3
methoxycarbonyl: C#CCC(=O)N(C)CC(=O)OC; C#CCC(=O)[N]CC(=O)OC + [CH3]; 379.7
formyl: C#CCC(=O)N(C)CC=O; C#CCC(=O)[N]CC=O + [CH3]; 380.4
acetamido: C#CCC(=O)N(C)CNC(C)=O; C#CCC(=O)[N]CNC(C)=O + [CH3]; 384.9
bromo: C#CCC(=O)N(C)CBr; C#CCC(=O)[N]CBr + [CH3]; 390.6
chloro: C#CCC(=O)N(C)CCl; C#CCC(=O)[N]CCl + [CH3]; 391.9

**Hydrogenation of the C=O bond with [H][H]**

substituent: molecule; product; reaction enthalpy (kJ/mol)
cyano: N#CCC(=O)COC(F)(F)F; N#CCC(O)COC(F)(F)F; -89.0
methylsulfonyl: CS(=O)(=O)CC(=O)COC(F)(F)F; CS(=O)(=O)CC(O)COC(F)(F)F; -86.1
fluoromethyl: O=C(CCF)COC(F)(F)F; OC(CCF)COC(F)(F)F; -80.9
amino: NCC(=O)COC(F)(F)F; NCC(O)COC(F)(F)F; -80.2
2-thienyl: O=C(COC(F)(F)F)Cc1cccs1; OC(COC(F)(F)F)Cc1cccs1; -79.7
H: CC(=O)COC(F)(F)F; CC(O)COC(F)(F)F; -75.2